Electron affinities of radicals, computed (gas phase, 298.15 K, ±2 kJ/mol)

radical: anion, electron affinity (kJ/mol)
CSCOC(=O)[C](N)C1CC1: CSCOC(=O)[C-](N)C1CC1, 127
CSCOC(=O)C([NH])C1CC1: CSCOC(=O)C([NH-])C1CC1, 160
CSCOC(=O)[C](N)CO: CSCOC(=O)[C-](N)CO, 152
CSCOC(=O)C([NH])CO: CSCOC(=O)C([NH-])CO, 176
CSCOC(=O)C(N)C[O]: CSCOC(=O)C(N)C[O-], 258
CSCOC(=O)[C](N)F: CSCOC(=O)[C-](N)F, 142
CSCOC(=O)[C](N)N: CSCOC(=O)[C-](N)N, 100
CSCOC(=O)C([NH])N: CSCOC(=O)C([NH-])N, 177
CSCOC(=O)[C](N)N(C)C: CSCOC(=O)[C-](N)N(C)C, 106
CSCOC(=O)C([NH])N(C)C: CSCOC(=O)C([NH-])N(C)C, 178
CSCOC(=O)[C](N)S: CSCOC(=O)[C-](N)S, 147
CSCOC(=O)C(N)[S]: CSCOC(=O)C(N)[S-], 273
CSCOC(=O)[C](N)SC: CSCOC(=O)[C-](N)SC, 159
CSCOC(=O)[C](N)c1ccccc1: CSCOC(=O)[C-](N)c1ccccc1, 167
CSCOC(=O)C([NH])c1ccccc1: CSCOC(=O)C([NH-])c1ccccc1, 160
N#C[C](N)C(=O)OCBr: N#C[C-](N)C(=O)OCBr, 236
N#CC([NH])C(=O)OCBr: N#CC([NH-])C(=O)OCBr, 225
N#C[C](N)C(=O)OCC(N)=O: N#C[C-](N)C(=O)OCC(N)=O, 238
N#CC([NH])C(=O)OCC(N)=O: N#CC([NH-])C(=O)OCC(N)=O, 272
N#CC(N)C(=O)O[CH]C(N)=O: N#CC(N)C(=O)O[CH-]C(N)=O, 196
N#CC(N)C(=O)OCC([NH])=O: N#CC(N)C(=O)OCC([NH-])=O, 367
N#C[C](N)C(=O)OCC1CC1: N#C[C-](N)C(=O)OCC1CC1, 199
N#CC([NH])C(=O)OCC1CC1: N#CC([NH-])C(=O)OCC1CC1, 199